Geometry, computed (gas phase, Å, at the energy minimum)

CC(=O)CCNC(=O)CC#N, C7H10N2O2:

21
CC(=O)CCNC(=O)CC#N C7H10N2O2
C -0.76 0.79 1.09
C -1.62 0.06 0.08
C -1.36 -1.43 0.06
H 3.20 2.29 -0.10
C 3.31 0.22 0.20
H 2.78 1.32 -1.50
H 1.16 -0.12 1.06
H -0.90 0.36 2.08
O -0.58 -1.94 0.84
H -1.80 -1.92 -1.96
H -1.03 1.84 1.12
C -2.10 -2.24 -0.97
C 2.69 1.38 -0.42
H -3.17 -2.06 -0.89
N 0.65 0.70 0.77
C 1.20 1.57 -0.10
H -1.46 0.47 -0.92
N 3.76 -0.72 0.70
H -2.68 0.22 0.30
O 0.60 2.49 -0.62
H -1.89 -3.29 -0.83

Rotational constants (GHz): 1.553, 0.681, 0.544

CC(=O)CCNC(=O)C[SiH3], C6H13NO2Si:

23
CC(=O)CCNC(=O)C[SiH3] C6H13NO2Si
C 1.70 0.50 -0.95
H -1.30 2.69 0.48
O 1.33 1.17 1.70
H -0.55 2.96 2.07
H -0.16 1.48 -1.04
C 1.37 -0.98 -0.78
H -1.14 -3.03 -2.04
H -1.36 0.44 3.37
C -0.34 -2.81 -1.35
H 0.48 -3.51 -1.47
H 2.61 0.73 -0.40
H -2.10 -0.19 1.17
H 2.21 -1.60 -1.12
N 0.64 1.34 -0.44
C 0.14 -1.40 -1.55
H -3.25 1.55 2.37
H -0.70 -2.91 -0.32
H 1.23 -1.21 0.28
C -0.79 2.21 1.32
H 1.85 0.73 -2.00
O -0.44 -0.62 -2.29
Si -1.93 0.94 2.11
C 0.49 1.54 0.89

Rotational constants (GHz): 1.501, 0.688, 0.566

CC(=O)CCNC(=O)Cc1ccco1, C10H13NO3:

27
CC(=O)CCNC(=O)Cc1ccco1 C10H13NO3
C 0.46 -1.27 2.72
H 0.21 -0.66 -2.14
C 1.93 1.53 0.79
H -0.47 1.71 0.02
H 2.53 -1.24 1.83
H 1.74 2.53 1.20
H -0.71 -2.48 -0.37
C -1.62 -0.69 -1.03
O 2.18 1.18 -1.58
O -2.24 0.05 -0.29
H 3.00 1.36 0.77
H -2.48 -2.48 -0.22
H -1.48 -0.22 3.09
C -0.48 -0.30 2.70
C -0.76 -0.15 -2.15
C 1.26 0.51 1.63
O -0.01 0.80 2.04
H -1.51 1.87 -2.08
H 0.07 1.70 -2.87
N 0.11 1.71 -0.81
C -0.55 1.35 -2.05
H -1.24 -0.42 -3.09
C -1.64 -2.18 -0.85
C 1.59 -0.75 2.02
C 1.43 1.46 -0.65
H -1.69 -2.69 -1.82
H 0.36 -2.24 3.19

Rotational constants (GHz): 0.826, 0.675, 0.459

CC(=O)CCNC(C)=O, C6H11NO2:

20
CC(=O)CCNC(C)=O C6H11NO2
O 1.28 -1.82 1.31
H -1.61 -2.81 0.08
C 1.20 -0.17 -0.90
C -0.44 1.71 -0.54
C 0.89 1.11 -0.15
H -0.62 -1.20 -1.11
C 0.34 -1.94 0.53
C -0.89 2.92 0.24
H 1.67 1.86 -0.33
O -1.11 1.23 -1.42
H -0.10 3.67 0.26
H -1.79 3.33 -0.20
H -0.37 -3.94 0.66
H 1.19 0.01 -1.97
H -1.08 2.63 1.27
H 0.90 0.92 0.93
H 2.19 -0.53 -0.61
N 0.25 -1.22 -0.61
H -1.12 -2.83 1.79
C -0.77 -2.94 0.77

Rotational constants (GHz): 2.929, 0.872, 0.833

CC(=O)CNC(=O)CC(C)(C)C, C9H17NO2:

29
CC(=O)CNC(=O)CC(C)(C)C C9H17NO2
C 0.82 0.39 0.68
H -2.00 0.09 -0.86
H 1.07 -5.39 0.36
H 2.40 -4.57 1.22
C -2.17 2.72 -0.05
H -2.92 2.08 0.41
O -0.39 -3.39 0.87
N 0.52 -0.91 0.91
C 0.08 2.84 -1.11
H -1.92 3.52 0.66
H -1.11 0.88 1.47
C -1.30 0.78 -1.34
H 1.91 -1.79 -0.38
C -0.32 1.36 0.90
C 1.47 -1.94 0.61
H 1.01 2.32 -1.35
O 1.93 0.74 0.30
H -1.79 1.17 -2.24
H 2.31 -1.94 1.31
C 1.68 -4.49 0.41
C 0.79 -3.29 0.65
H -2.60 3.17 -0.94
H 0.07 2.19 1.49
H -0.42 -1.21 1.11
H 2.24 -4.36 -0.52
H -0.35 3.23 -2.03
C -0.92 1.92 -0.41
H -0.43 0.21 -1.67
H 0.33 3.69 -0.47

Rotational constants (GHz): 1.916, 0.419, 0.384

CC(=O)CNC(=O)CC(F)F, C6H9F2NO2:

20
CC(=O)CNC(=O)CC(F)F C6H9F2NO2
C 2.02 -0.33 1.32
O 2.49 0.73 0.96
H 2.75 -2.20 2.05
H 2.00 -1.19 3.27
F -3.21 2.13 -2.61
C -1.35 0.90 -1.89
H 0.94 -1.84 0.26
C 2.65 -1.17 2.39
O -1.60 -1.16 -0.70
H 3.62 -0.77 2.66
H -0.73 1.80 -1.85
C 0.74 -0.86 0.72
C -2.78 1.29 -1.63
H -3.46 0.44 -1.57
F -2.86 1.98 -0.46
N 0.24 0.07 -0.25
H -1.29 0.47 -2.89
C -0.93 -0.16 -0.89
H 0.77 0.91 -0.38
H 0.01 -1.05 1.51

Rotational constants (GHz): 2.755, 0.413, 0.393